Computed enthalpies of isomers (gas phase, 298.15 K)

**C4H5BrF3NO (±0.8 kJ/mol)**

isomer: ΔH relative to the lowest isomer listed (kJ/mol)
C/N=C(\CBr)OC(F)(F)F: 0.0
C/N=C(/CBr)OC(F)(F)F: 1.8

**C4H6ClNO3 (±0.8 kJ/mol)**

O=C(O)[C@H](NCl)[C@@H]1CO1: 0.0
O=C(O)[C@H](NCl)[C@H]1CO1: 1.9

**C4H5BrF2O (±1.5 kJ/mol)**

O=C[C@H](Br)CC(F)F: 0.0
O=CC[C@H](Br)C(F)F: 4.1
O=C[C@H](CBr)C(F)F: 8.7

**C10H12O3 (±1 kJ/mol)**

C#C[C@H]1C[C@H](C(=O)OC)CCC1=O: 0.0
C#C[C@H]1C[C@@H](C(=O)OC)CCC1=O: 1.3

**C13H20F2N2S (±1.2 kJ/mol)**

CC(C)(C)[C@H]1N[C@@H](Nc2ccsc2)C[C@@H]1C(F)F: 0.0
CC(C)(C)[C@H]1N[C@H](Nc2ccsc2)C[C@@H]1C(F)F: 1.7
CC(C)(C)[C@H]1N[C@H](Nc2ccsc2)C[C@H]1C(F)F: 17.5
CC(C)(C)[C@H]1N[C@@H](Nc2ccsc2)C[C@H]1C(F)F: 21.9

**C11H13NO (±2 kJ/mol)**

OCC/C=C/C=C/c1ccncc1: 0.0
CO/C=C/C=C/c1ccc(N)cc1: 1.4
COc1ccc(/C=C/C=C/N)cc1: 3.7
CC(=O)C/C=C/C=C/C=C/CC#N: 46.3
COC/C=C/C=C/c1ccncc1: 46.7
NC/C=C/C=C/C=C/c1ccco1: 83.1

**C10H16O (±0.9 kJ/mol)**

CO/C=C/[C@H]1C[C@@H]1C1CCC1: 0.0
CO/C=C\[C@H]1C[C@@H]1C1CCC1: 3.7
CO/C=C/[C@H]1C[C@H]1C1CCC1: 7.5
CO/C=C\[C@H]1C[C@H]1C1CCC1: 11.2

**C7H14NP (±1.7 kJ/mol)**

CC/C=C/C=N/P(C)C: 0.0
C=C(C)C(=N)CP(C)C: 4.3
C=C(C)C/N=C/P(C)C: 52.4
C=CCN/C=C/P(C)C: 60.6
CP(C)C/N=C/C1CC1: 74.2
C=CN[C@H](C=C)P(C)C: 74.2
CC#CC[C@H](N)P(C)C: 97.2
C#CC[C@H](N)CP(C)C: 102.7